Relaxed molecules, calculated positions (Å). Atoms in no particular order

15
C4H7NO3
H 1.647 -3.191 1.461
C 0.974 -1.775 0.456
C -1.536 2.235 -0.334
O 1.786 -2.236 1.411
N -0.338 1.585 0.183
H 1.524 0.189 1.109
H -1.517 2.297 -1.422
H -1.595 3.238 0.077
O 0.228 -2.499 -0.167
O -0.932 -0.244 -1.084
H -2.435 1.683 -0.054
H 1.882 -0.202 -0.567
C -0.125 0.406 -0.217
H -0.695 -1.187 -1.076
C 1.133 -0.300 0.225

Bonds of each atom but hydrogen, with their lengths:
C2: O4 1.336, O9 1.212, C15 1.501
C3: N5 1.458, H7 1.090, H8 1.086, H11 1.091
O4: H1 0.966, C2 1.336
N5: C3 1.458, C13 1.263
O9: C2 1.212
O10: C13 1.351, H14 0.972
C13: N5 1.263, O10 1.351, C15 1.509
C15: C2 1.501, H6 1.083, H12 1.094, C13 1.509

Double bonds: C2=O9, N5=C13

N5=C13 Z: C3 and O10 on the same side

SMILES: C/N=C(\O)CC(=O)O

Atoms in the order of the SMILES: C3, N5, C13, O10, C15, C2, O9, O4


19
C7H9NO2
H 3.582 -2.658 0.324
N -2.183 -0.148 -0.545
H -2.491 1.802 -1.395
C 1.975 -1.320 0.571
C -1.144 0.165 0.110
O -0.046 1.988 1.125
H -0.664 -0.352 2.123
H -2.436 0.438 -2.514
C 0.821 -1.105 0.849
C -0.581 -0.796 1.129
H 4.039 -1.060 0.913
H 3.590 -1.283 -0.778
C -2.763 0.755 -1.525
C 3.370 -1.594 0.242
C -0.383 1.459 -0.066
H -3.843 0.644 -1.479
H 0.457 2.792 0.937
H -1.195 -1.694 1.100
O -0.105 1.966 -1.119

Bonds of each atom but hydrogen, with their lengths:
N2: C5 1.267, C13 1.453
C4: C9 1.206, C14 1.459
C5: N2 1.267, C10 1.510, C15 1.511
O6: C15 1.346, H17 0.967
C9: C4 1.206, C10 1.463
C10: C5 1.510, H7 1.092, C9 1.463, H18 1.088
C13: N2 1.453, H3 1.090, H8 1.089, H16 1.087
C14: H1 1.088, C4 1.459, H11 1.088, H12 1.089
C15: C5 1.511, O6 1.346, O19 1.201
O19: C15 1.201

Double bonds: N2=C5, C15=O19
Triple bond: C4#C9

C5=N2 Z: C15 and C13 on the same side

SMILES: CC#CC/C(=N/C)C(=O)O

Atoms in the order of the SMILES: C14, C4, C9, C10, C5, N2, C13, C15, O19, O6


22
C7H10O4S
O 0.702 -0.744 -0.328
C -2.059 -1.765 -3.425
H 1.257 -0.301 3.224
H -2.340 -0.520 0.921
H -3.139 -1.803 -3.464
O 0.747 2.475 2.735
O -0.094 -0.208 1.713
O 3.094 1.648 2.667
H 2.237 3.100 0.391
H 2.526 1.396 -0.083
C 1.851 2.083 0.418
C -1.417 -1.426 -2.299
H -0.340 -1.388 -2.262
H -1.519 -2.011 -4.327
H 1.938 -0.634 1.594
H -3.237 -1.161 -1.180
C -2.158 -1.099 -1.095
S 1.765 1.672 2.130
C -1.666 -0.734 0.105
C 1.230 -0.042 2.168
C -0.238 -0.584 0.412
H 0.856 2.044 -0.014

Bonds of each atom but hydrogen, with their lengths:
O1: C21 1.207
C2: H5 1.081, C12 1.340, H14 1.080
O6: S18 1.431
O7: C20 1.410, C21 1.362
O8: S18 1.434
C11: H9 1.088, H10 1.086, S18 1.763, H22 1.085
C12: C2 1.340, H13 1.078, C17 1.451
C17: C12 1.451, H16 1.084, C19 1.347
S18: O6 1.431, O8 1.434, C11 1.763, C20 1.796
C19: H4 1.080, C17 1.347, C21 1.468
C20: H3 1.088, O7 1.410, H15 1.087, S18 1.796
C21: O1 1.207, O7 1.362, C19 1.468

Double bonds: O1=C21, C2=C12, O6=S18, O8=S18, C17=C19

C17=C19 Z: C12 and C21 on the same side

SMILES: C=C/C=C\C(=O)OCS(C)(=O)=O

Atoms in the order of the SMILES: C2, C12, C17, C19, C21, O1, O7, C20, S18, C11, O6, O8


23
C9H10N2O2
H 2.340 0.626 0.231
O -3.603 -2.998 -0.863
C -1.037 -0.053 0.363
H 2.015 1.887 2.311
H -2.997 -0.934 0.176
C -0.131 -2.288 -1.030
C 1.123 1.651 1.752
H 0.238 1.451 2.337
C -1.944 -1.020 -0.039
H -1.401 0.808 0.907
C 0.328 -0.178 0.079
C 0.968 2.315 0.427
C -1.475 -2.126 -0.731
H 1.813 -1.421 -0.844
C 1.313 0.846 0.485
C 0.762 -1.308 -0.619
H 0.194 -3.162 -1.570
H 1.895 4.116 0.428
N 2.023 3.200 0.022
O -1.989 -4.104 -1.792
H 2.037 3.309 -0.982
H -0.048 2.533 0.112
N -2.426 -3.152 -1.161

Bonds of each atom but hydrogen, with their lengths:
O2: N23 1.224
C3: C9 1.385, H10 1.082, C11 1.400
C6: C13 1.386, C16 1.388, H17 1.078
C7: H4 1.079, H8 1.080, C12 1.490, C15 1.513
C9: C3 1.385, H5 1.078, C13 1.386
C11: C3 1.400, C15 1.478, C16 1.397
C12: C7 1.490, C15 1.510, N19 1.435, H22 1.086
C13: C6 1.386, C9 1.386, N23 1.464
C15: H1 1.081, C7 1.513, C11 1.478, C12 1.510
C16: C6 1.388, C11 1.397, H14 1.081
N19: C12 1.435, H18 1.010, H21 1.010
O20: N23 1.223
N23: O2 1.224, C13 1.464, O20 1.223

Double bond: O2=N23
Aromatic bonds: C3:C9, C3:C11, C6:C13, C6:C16, C9:C13, C11:C16

SMILES: N[C@@H]1C[C@H]1c1ccc([N+](=O)[O-])cc1

Atoms in the order of the SMILES: N19, C12, C7, C15, C11, C3, C9, C13, N23, O2, O20, C6, C16


25
C8H14O3
C -0.509 -1.063 0.968
H -0.752 -2.573 -1.008
H -0.424 0.528 -3.075
H 0.350 -1.642 -2.052
H -2.015 -1.410 -2.778
H 2.760 -0.275 2.528
H 2.470 -0.678 0.844
H -0.053 2.528 1.470
O -1.354 -1.896 1.156
H -2.126 0.978 -2.988
C -1.295 0.574 -2.411
H 3.238 0.860 1.260
C -0.019 -0.106 2.035
H -0.890 0.488 2.314
C 2.477 0.143 1.561
C -0.470 -1.577 -1.339
H -0.334 1.187 -0.837
O -1.075 1.500 -1.361
C 1.126 0.786 1.644
O 0.083 -0.849 -0.222
C 0.930 2.083 1.398
H 1.750 2.729 1.116
H 0.235 -0.718 2.902
H -2.452 -0.770 -1.197
C -1.646 -0.827 -1.930

Bonds of each atom but hydrogen, with their lengths:
C1: O9 1.201, C13 1.515, O20 1.346
O9: C1 1.201
C11: H3 1.096, H10 1.089, O18 1.417, C25 1.522
C13: C1 1.515, H14 1.091, C19 1.503, H23 1.091
C15: H6 1.091, H7 1.090, H12 1.088, C19 1.499
C16: H2 1.087, H4 1.089, O20 1.443, C25 1.515
O18: C11 1.417, H17 0.960
C19: C13 1.503, C15 1.499, C21 1.335
O20: C1 1.346, C16 1.443
C21: H8 1.081, C19 1.335, H22 1.081
C25: H5 1.093, C11 1.522, C16 1.515, H24 1.091

Double bonds: C1=O9, C19=C21

SMILES: C=C(C)CC(=O)OCCCO

Atoms in the order of the SMILES: C21, C19, C15, C13, C1, O9, O20, C16, C25, C11, O18


17
C7H7NO2
H 4.080 1.674 -0.071
C -1.875 -0.500 0.336
O 3.013 0.235 -1.469
C 2.537 0.705 -0.471
N -1.187 0.998 2.344
H -3.864 -0.649 1.047
C 0.380 -0.490 -0.811
H 1.258 0.080 1.082
C -0.897 -0.875 -0.683
C -1.489 0.334 1.445
H -3.479 -1.559 -0.523
C -3.150 -0.926 0.288
O 3.209 1.555 0.327
H -1.288 -1.562 -1.423
H 0.661 1.421 0.166
H 0.939 -0.892 -1.645
C 1.151 0.453 0.062

Bonds of each atom but hydrogen, with their lengths:
C2: C9 1.461, C10 1.440, C12 1.345
O3: C4 1.201
C4: O3 1.201, O13 1.346, C17 1.506
N5: C10 1.158
C7: C9 1.340, H16 1.081, C17 1.499
C9: C2 1.461, C7 1.340, H14 1.083
C10: C2 1.440, N5 1.158
C12: C2 1.345, H6 1.078, H11 1.080
O13: H1 0.965, C4 1.346
C17: C4 1.506, C7 1.499, H8 1.091, H15 1.090

Double bonds: C2=C12, O3=C4, C7=C9
Triple bond: N5#C10

C9=C7 Z: C2 and C17 on the same side

SMILES: C=C(C#N)/C=C\CC(=O)O

Atoms in the order of the SMILES: C12, C2, C10, N5, C9, C7, C17, C4, O3, O13